Reaction thermochemistry, calculated (isolated molecules, 298.15 K, ±3 kJ/mol)

reaction	type	reaction enthalpy (kJ/mol)	ΔG (kJ/mol)
COc1cccc(S)c1 + O[N+](=O)[O-] ⇌ COc1cccc(S)c1[N+](=O)[O-] + O	nitration of the aromatic ring with nitric acid	-100	-93
C#Cc1c[nH]c2cc(CN)ccc12 + O[N+](=O)[O-] ⇌ C#Cc1c[nH]c2c([N+](=O)[O-])c(CN)ccc12 + O	nitration of the aromatic ring with nitric acid	-131	-122
COc1cc(CO)nc(SC)c1 + O[N+](=O)[O-] ⇌ COc1cc(CO)nc(SC)c1[N+](=O)[O-] + O	nitration of the aromatic ring with nitric acid	-88	-82
CCNC(=O)Nc1ccc(N)cc1 + O ⇌ CCNC(=O)O + Nc1ccc(N)cc1	hydrolysis of the C(=O)-N bond	4	-3
CN(C)C1SCC(OC(=O)c2cnsc2)(OC(F)(F)F)C1C(F)F + C ⇌ CN(C)C1SCC(OC=O)(OC(F)(F)F)C1C(F)F + Cc1cnsc1	exchange of groups with methane	51	33
N#CC(N)(C[SiH3])Cc1ccccc1 + ClCl ⇌ N#CC(N)(C[SiH3])Cc1ccccc1Cl + Cl	chlorination of the aromatic ring	-120	-115
Fc1cc2ccc(Br)cc2o1 + Cl ⇌ Fc1cc2ccc(Cl)cc2o1 + Br	exchange of bromine for chlorine	5	5
CC(=O)NCOC(=O)NCC(N)=O + O ⇌ CC(=O)O + NCOC(=O)NCC(N)=O	hydrolysis of the C(=O)-N bond	5	-3